Computed geometry (gas phase, Å, at the energy minimum)

36
C9H18N5O3P
C 0.158 -1.245 -0.543
H 1.937 -3.615 -0.080
C -0.858 -0.109 -0.776
C -0.402 1.014 0.182
H 4.065 -0.578 1.272
H -0.865 0.233 -1.810
N -3.109 3.617 -1.772
H 1.973 -0.107 -0.175
C 2.736 -3.008 0.361
C -2.464 2.349 -0.103
C -1.538 1.741 0.896
H 3.085 0.004 2.640
C 3.439 -0.879 2.110
N 3.559 -2.363 -0.651
O 3.999 -3.395 -1.561
O -2.015 3.274 -0.938
H -0.325 -2.092 -0.053
H -1.103 2.534 1.509
H -3.142 0.770 1.377
O -2.252 0.863 1.735
H 2.951 -1.801 -1.237
C 1.202 -0.626 0.406
H -1.867 -0.437 -0.526
H 0.173 1.760 -0.372
C -4.061 2.838 -1.328
H -5.551 3.558 -2.463
H -0.105 -0.072 1.854
H 3.372 -3.681 0.937
H 4.029 -1.480 2.801
N 0.485 0.400 1.170
P 1.973 -1.837 1.568
N -3.705 2.025 -0.274
N -5.304 2.770 -1.890
H 4.953 -3.296 -1.539
H -6.025 2.479 -1.254
H 0.598 -1.611 -1.471

Structure: C[P@](CNO)[C@H]1CC[C@@H]([C@H](O)c2nc(N)no2)N1

26
C8H15NOS
N 0.264 0.742 0.094
C 0.631 2.675 1.525
H 0.151 -1.441 1.646
H 0.275 4.611 2.414
H 1.430 -1.670 0.439
H -1.348 -0.535 -0.062
H -1.680 -2.133 -2.116
C 0.349 -1.649 0.596
C -0.035 -0.794 -1.751
C -0.277 -0.557 -0.267
H -1.046 4.034 1.395
H 1.418 2.425 2.240
H -0.416 -4.249 -1.884
H 1.018 1.120 -0.451
H -0.396 -2.217 -3.316
C -0.110 1.388 1.230
O -0.976 0.948 1.968
H 1.046 -0.771 -1.937
C -0.597 -2.122 -2.247
C -0.291 3.730 2.117
H -0.476 0.029 -2.316
H 1.123 3.045 0.624
S -0.346 -3.276 0.253
H 1.086 -3.350 -1.666
H -0.803 3.329 2.988
C 0.004 -3.313 -1.517

Structure: CCC(=O)N[C@H]1CCCSC1

42
C20H20N2
H 3.136 0.514 -1.742
C -0.038 -1.275 1.619
C -2.119 -1.274 0.262
N 0.500 -2.065 -3.218
H 2.133 1.948 -1.930
C 0.714 -2.442 1.485
H -2.789 3.491 0.924
C -0.661 -1.533 -3.610
C -0.680 3.655 0.549
C -0.719 -0.673 0.408
C 0.504 1.552 0.248
H -2.726 -1.090 1.149
C -0.983 -0.192 -3.442
H 0.380 -0.998 4.967
H -2.631 -0.864 -0.608
C -0.065 0.643 -2.818
H -0.289 1.689 -2.656
H 1.675 -3.068 4.517
H -0.663 4.735 0.592
C 1.180 -2.544 3.710
C 1.370 -1.245 -2.625
H -0.723 0.173 3.054
C -1.866 1.570 0.682
C 1.816 0.882 -0.078
H -0.150 -0.991 -0.467
H 2.307 -1.695 -2.313
C 0.455 -1.385 3.960
H -2.036 -2.352 0.138
H -1.359 -2.211 -4.083
H 0.837 -2.886 0.502
H -1.934 0.186 -3.790
H 2.615 1.406 0.450
C 1.145 0.110 -2.382
C -1.867 2.960 0.735
H 1.833 -0.149 0.272
C 2.132 0.912 -1.587
H 1.419 3.482 0.163
C -0.162 -0.739 2.897
N 1.318 -3.075 2.492
C 0.489 2.946 0.308
H -2.799 1.045 0.827
C -0.698 0.845 0.441

Structure: C[C@H](c1cccnc1)c1ccccc1CCc1cccnc1

24
C10H8F3NO2
H 1.718 1.918 1.011
C 0.106 -1.902 0.878
H -2.953 -0.541 0.352
C -1.279 -1.814 0.759
F -1.563 -4.129 0.477
H 3.112 1.852 -0.990
C -1.092 0.525 0.234
C 0.885 -0.775 0.676
C 2.068 1.607 -1.168
H 1.436 3.350 -2.448
H 0.569 -2.849 1.120
H -1.560 1.470 -0.003
C -1.879 -0.605 0.442
F -2.231 -3.276 2.333
O 2.072 0.463 -1.951
N 1.281 2.724 -1.674
F -3.346 -2.919 0.527
C 1.163 1.647 0.113
O -0.330 3.672 -0.238
C 0.509 2.871 -0.551
C 0.294 0.450 0.351
H 1.170 0.137 -2.026
C -2.110 -3.034 1.019
H 1.961 -0.844 0.757

Structure: O=C1N[C@H](O)[C@@H]1c1ccc(C(F)(F)F)cc1